## Reaction enthalpies from bond strengths (calculated, gas phase, 298.15 K, bond dissociation enthalpies in kcal/mol, ±0.5 kcal/mol)

C#CCCC#CCC=C + ClCl -> C=CCCl + C#CCCC#CCl; broken C-C in C#CCCC#CCC=C 109.9, Cl-Cl in ClCl 57.8; formed C-Cl in C=CCCl 69.4, C-Cl in C#CCCC#CCl 109.7; ΔH 167.7 - 179.1 = -11.4 kcal/mol

C#CCCC#CN(C)C + N -> C#CN + CCC#CN(C)C; broken C-C in C#CCCC#CN(C)C 126.0, N-H in N 107.2; formed C-N in C#CN 120.8, C-H in CCC#CN(C)C 102.1; ΔH 233.2 - 222.9 = 10.3 kcal/mol